# Computed conformers of CSc1nnc(/C=N/OB(O)OCO)s1 (gas phase, atoms numbered as in the SMILES, hydrogens last, machine-learned potential, ±0.1 kcal/mol)

conformer: shape | relative energy (kcal/mol)
- 1: C1-S2-C3-N4 1°; N5-C6-C7-N8 -180°; C7-N8-O9-B10 171°; N8-O9-B10-O11 171°; O9-B10-O11-H20 178°; hydrogen bond O14-H···N8 2.08 Å | 0.00
- 2: C1-S2-C3-N4 0°; N5-C6-C7-N8 -179°; C7-N8-O9-B10 -175°; N8-O9-B10-O11 7°; O9-B10-O11-H20 -170°; hydrogen bond O11-H···O14 2.05 Å | 0.67
- 3: C1-S2-C3-N4 0°; N5-C6-C7-N8 -179°; C7-N8-O9-B10 171°; N8-O9-B10-O11 174°; O9-B10-O11-H20 -3°; hydrogen bond O14-H···N8 2.08 Å | 0.93
- 4: C1-S2-C3-N4 1°; N5-C6-C7-N8 -177°; C7-N8-O9-B10 174°; N8-O9-B10-O11 172°; O9-B10-O11-H20 -4° | 2.93